Geometry and vibrations of C1C[C@H]2CNC[C@@H](O[C@H]3SCN[C@H]4CCC[C@@H]34)[C@H]2C1, C15H26N2OS, calculated (gas phase, Å, at the energy minimum):

45
C1C[C@H]2CNC[C@@H](O[C@H]3SCN[C@H]4CCC[C@@H]34)[C@H]2C1
H -0.42 1.33 -2.01
H -2.95 -3.36 -1.06
C -2.91 -0.79 -0.03
H -3.47 -2.41 1.25
H -1.04 0.24 2.48
C 0.13 -2.99 0.17
O 0.03 -0.59 0.16
N -0.89 -3.17 -0.85
C -2.73 0.29 1.05
H -2.20 -0.62 -0.85
H 2.08 3.01 0.84
H -0.85 -2.38 -1.49
H 2.07 2.51 -3.07
H 4.76 0.58 0.09
H 0.11 -3.86 0.83
C 2.06 2.58 -0.17
C -2.59 -2.11 0.67
H 1.22 0.42 1.50
H -3.69 0.62 1.43
H 1.14 0.56 -2.21
C 3.73 0.89 0.30
H 0.83 4.19 -0.86
C 0.91 1.55 -0.30
H -2.52 -0.50 3.07
H 1.11 -2.94 -0.30
C 1.67 3.60 -1.23
H -3.91 -0.79 -0.46
H 0.67 -1.67 1.79
H -1.43 -2.48 2.46
C 1.13 0.24 0.42
N 3.39 2.06 -0.45
S 2.70 -0.57 -0.08
H -2.24 -4.20 0.31
C 1.22 2.74 -2.43
C -1.90 -0.37 2.18
H 3.49 1.87 -1.44
H 0.49 3.26 -3.04
C -2.22 -3.27 -0.26
H 0.03 2.01 0.18
H -2.22 1.17 0.65
C -0.09 -1.74 1.01
C -1.48 -1.75 1.66
H 2.49 4.28 -1.46
H 3.65 1.10 1.36
C 0.65 1.44 -1.81

Frequencies (harmonic, cm-1): 24, 40, 54, 87, 93, 102, 144, 168, 177, 180, 232, 257, 291, 304, 328, 335, 366, 377, 416, 436, 478, 512, 584, 619, 639, 646, 679, 688, 715, 729, 754, 758, 773, 792, 827, 830, 844, 868, 874, 885, 907, 909, 936, 938, 947, 973, 986, 1007, 1020, 1033, 1039, 1049, 1056, 1070, 1091, 1098, 1114, 1131, 1142, 1152, 1159, 1177, 1186, 1193, 1219, 1222, 1243, 1249, 1252, 1258, 1275, 1280, 1294, 1297, 1300, 1308, 1308, 1320, 1327, 1329, 1336, 1340, 1347, 1355, 1360, 1369, 1378, 1382, 1388, 1396, 1408, 1418, 1473, 1478, 1486, 1491, 1492, 1494, 1495, 1498, 1508, 1515, 1526, 2968, 3004, 3014, 3017, 3023, 3027, 3038, 3042, 3049, 3049, 3050, 3052, 3058, 3063, 3069, 3077, 3083, 3096, 3097, 3100, 3112, 3113, 3120, 3128, 3513, 3521
Zero-point energy: 254.6 kcal/mol
Entropy at 298.15 K (vibrations below 60 cm^-1 counted as 60): 553.1 J/(mol K)
Rotational constants (GHz): 0.626, 0.237, 0.209